**Bond dissociation enthalpy by substituent (computed, gas phase, 298.15 K, machine-learned potential, ±0.5 kcal/mol)**

| substituent | molecule | product | bond dissociation enthalpy (kcal/mol) |
| --- | --- | --- | --- |
| allyl | C=CCC(=O)CC(=O)S | C=CCC(=O)[CH]C(=O)S + [H] | 92.2 |
| methyl | CC(=O)CC(=O)S | CC(=O)[CH]C(=O)S + [H] | 91.7 |
| phenyl | O=C(S)CC(=O)c1ccccc1 | O=C(S)[CH]C(=O)c1ccccc1 + [H] | 93.3 |
| chloromethyl | O=C(S)CC(=O)CCl | O=C(S)[CH]C(=O)CCl + [H] | 93.2 |
| cyano | N#CC(=O)CC(=O)S | N#CC(=O)[CH]C(=O)S + [H] | 92.8 |
| H | O=CCC(=O)S | O=C[CH]C(=O)S + [H] | 90.4 |
| methoxy | COC(=O)CC(=O)S | COC(=O)[CH]C(=O)S + [H] | 93.1 |